## Enthalpies of isomers (calculated, isolated molecules, 298.15 K, ±0.3 kcal/mol)

### C9H11F3N4O4S3

| isomer | enthalpy above the lowest of these (kcal/mol) |
| --- | --- |
| O=S(=O)(NC(F)(F)F)[C@@H]1CCCS[C@H]1S(=O)(=O)c1ccnnn1 | 0.1 |
| O=S(=O)(NC(F)(F)F)[C@@H]1CCCS[C@@H]1S(=O)(=O)c1ccnnn1 | 0.0 |

### C6H13ClO3

| isomer | enthalpy above the lowest of these (kcal/mol) |
| --- | --- |
| COC[C@@H](O)[C@@H](O)CCCl | 0.8 |
| COC[C@@H](O)[C@H](O)CCCl | 0.0 |